## Reaction enthalpies from bond strengths, computed (isolated molecules, 298.15 K, bond dissociation enthalpies in kJ/mol, ±2 kJ/mol)

c1cc(C2OC2c2ccncc2)ccn1 + N (ammonia) -> Nc1ccncc1 + c1cc(C2CO2)ccn1 ((4-pyridyl)oxirane): ΔH 29.1 kJ/mol
  broken: C-C in c1cc(C2OC2c2ccncc2)ccn1 458.0, N-H in N (ammonia) 448.6
  formed: C-N in Nc1ccncc1 443.0, C-H in c1cc(C2CO2)ccn1 ((4-pyridyl)oxirane) 434.5

C#CCC(CC=C)=NO + Br (hydrogen bromide) -> C=CCC(Br)=NO + C#CC (propyne): ΔH 20.6 kJ/mol
  broken: C-C in C#CCC(CC=C)=NO 356.9, Br-H in Br (hydrogen bromide) 364.7
  formed: C-Br in C=CCC(Br)=NO 318.1, C-H in C#CC (propyne) 382.9

C=CCC(=NO)C1CC1 + Cl (hydrogen chloride) -> C=CCl (vinyl chloride) + CC(=NO)C1CC1: ΔH 25.5 kJ/mol
  broken: C-C in C=CCC(=NO)C1CC1 367.0, Cl-H in Cl (hydrogen chloride) 431.1
  formed: C-Cl in C=CCl (vinyl chloride) 396.0, C-H in CC(=NO)C1CC1 376.6